A relaxed molecule, calculated positions (Å). Atoms in no particular order

atom x y z
H1 -2.265 1.491 1.646
H2 2.521 -1.517 -1.718
H3 -1.258 0.392 -2.511
H4 -2.347 0.376 3.032
C5 -0.852 1.862 3.171
H6 -0.815 -1.316 3.230
C7 -0.553 -0.384 -2.797
H8 2.263 0.955 -1.287
H9 1.182 -0.838 0.164
N10 -0.875 -0.030 1.605
C11 -0.649 0.239 0.274
H12 0.781 -0.899 2.611
H13 1.941 -1.296 -3.371
C14 -0.246 -1.127 2.323
C15 1.386 0.957 -1.938
H16 -0.254 -2.034 1.724
F17 -0.139 1.222 4.113
C18 1.627 -1.484 -2.344
H19 1.728 1.148 -2.956
H20 -0.238 -0.207 -3.826
H21 -0.207 -1.718 -0.426
H22 1.151 -2.466 -2.311
F23 -1.641 2.738 3.800
C24 0.666 -0.390 -1.877
O25 -1.175 1.194 -0.270
C26 0.273 -0.733 -0.435
C27 -1.682 0.901 2.348
F28 0.013 2.547 2.427
H29 0.729 1.768 -1.635
H30 -1.063 -1.349 -2.767

Bonds of each atom but hydrogen, with their lengths:
C5: F17 1.344, F23 1.336, C27 1.513, F28 1.331
C7: H3 1.087, H20 1.091, C24 1.527, H30 1.092
N10: C11 1.377, C14 1.454, C27 1.439
C11: N10 1.377, O25 1.218, C26 1.516
C14: H6 1.087, N10 1.454, H12 1.091, H16 1.087
C15: H8 1.092, H19 1.091, C24 1.529, H29 1.087
F17: C5 1.344
C18: H2 1.092, H13 1.090, H22 1.092, C24 1.529
F23: C5 1.336
C24: C7 1.527, C15 1.529, C18 1.529, C26 1.533
O25: C11 1.218
C26: H9 1.094, C11 1.516, H21 1.096, C24 1.533
C27: H1 1.087, H4 1.089, C5 1.513, N10 1.439
F28: C5 1.331

Double bond: C11=O25

SMILES: CN(CC(F)(F)F)C(=O)CC(C)(C)C

Atoms in the order of the SMILES: C14, N10, C27, C5, F23, F28, F17, C11, O25, C26, C24, C18, C7, C15